Heats of reaction, computed (gas phase, 298.15 K, machine-learned potential, ±5 kJ/mol)

| reaction | type | heat of reaction (kJ/mol) | Gibbs energy of reaction (kJ/mol) |
| --- | --- | --- | --- |
| NS(=O)(=O)c1nc(S(=O)(=O)CCl)c(O)o1 + Cl (hydrogen chloride) → CS(=O)(=O)c1nc(S(N)(=O)=O)oc1O + ClCl (chlorine) | reverse of the chlorination of a saturated carbon | 95 | 92 |
| C#CC(F)F (difluoromethylacetylene) + Cc1n[nH]cc1C#Cc1[nH]cnc1S(C)(=O)=O → CS(=O)(=O)c1nc[nH]c1C#Cc1c[nH]nc1C#CC(F)F + C (methane) | reverse of the exchange of groups with methane | -27 | -14 |
| CS(=O)(=O)c1nc(Cl)[nH]c1C#Cc1c[nH]nc1C#CC(F)F + Cl (hydrogen chloride) → CS(=O)(=O)c1nc[nH]c1C#Cc1c[nH]nc1C#CC(F)F + ClCl (chlorine) | reverse of the chlorination of the aromatic ring | 110 | 106 |
| CS(=O)(=O)c1ncc(NC(=O)O)s1 + Nc1cccc2ccccc12 (1-aminonaphthalene) → CS(=O)(=O)c1ncc(NC(=O)Nc2cccc3ccccc23)s1 + O (water) | reverse of the hydrolysis of the C(=O)-N bond | -8 | 3 |
| CS(=O)(=O)c1ncc(N)s1 + O=C(O)Nc1cccc2ccccc12 → CS(=O)(=O)c1ncc(NC(=O)Nc2cccc3ccccc23)s1 + O (water) | reverse of the hydrolysis of the C(=O)-N bond | -12 | 1 |